**Electron affinities of radicals (calculated, isolated molecules, 298.15 K, ±2 kJ/mol)**

radical	anion	electron affinity (kJ/mol)
Cc1cccnc1[N]S(=O)(=O)c1ncno1	Cc1cccnc1[N-]S(=O)(=O)c1ncno1	368
Cc1ccnc(C([O])=O)c1C#N	Cc1ccnc(C(=O)[O-])c1C#N	377